Calculated bonds broken and formed (isolated molecules, 298.15 K, bond dissociation enthalpies in kJ/mol, ±3 kJ/mol)

CN(C)c1cccc(C=CCC#N)c1 + chloromethane, CCl -> trimethylamine, CN(C)C + N#CCC=Cc1cccc(Cl)c1; broken N-C in CN(C)c1cccc(C=CCC#N)c1 396.7, C-Cl in chloromethane, CCl 349.7; formed N-C in trimethylamine, CN(C)C 329.9, C-Cl in N#CCC=Cc1cccc(Cl)c1 405.2; ΔH 746.4 - 735.1 = 11.3 kJ/mol

CN(C)c1cccc(C=CCCO)c1 + ammonia, N -> CN(C)c1cccc(C=CN)c1 + ethanol, CCO; broken C-C in CN(C)c1cccc(C=CCCO)c1 427.9, N-H in ammonia, N 448.6; formed C-N in CN(C)c1cccc(C=CN)c1 428.4, C-H in ethanol, CCO 426.3; ΔH 876.5 - 854.7 = 21.8 kJ/mol

COCC=Cc1cccc(C(C)(C)C)c1 + hydrogen fluoride, F -> CC(C)(C)F + COCC=Cc1ccccc1; broken C-C in COCC=Cc1cccc(C(C)(C)C)c1 411.6, F-H in hydrogen fluoride, F 570.3; formed C-F in CC(C)(C)F 488.6, C-H in COCC=Cc1ccccc1 471.0; ΔH 981.9 - 959.6 = 22.3 kJ/mol